Tautomers (calculated, gas phase, 298.15 K, ±0.5 kcal/mol):

tautomer A,tautomer B,ΔH (A to B) (kcal/mol),ΔG (A to B) (kcal/mol),B at equilibrium (%)
CCCNC(O)=NC=C(O)O,CCCNC(=O)NCC(=O)O,-35.9,-35.2,>99
CCCNC(=O)NC=C(O)O,CCCNC(=O)NCC(=O)O,-20.2,-20.2,>99
CCCN=C(O)NCC(=O)O,CCCNC(=O)NCC(=O)O,-16.6,-16.7,>99
CCCNC(O)=NCC(=O)O,CCCNC(=O)NCC(=O)O,-14.6,-14.9,>99
N=C(CO)c1cscn1,NC(C=O)c1cscn1,-0.1,-0.4,68
NC(=CO)c1cscn1,NC(C=O)c1cscn1,0.1,-0.7,75